# Deprotonation enthalpies (calculated, isolated molecules, 298.15 K, ±0.6 kcal/mol)

## CC(C)(C)C1C(=O)NC(=O)C1c1ccccc1

{"ion_formed": "CC(C)(C)C1C(=O)[N-]C(=O)C1c1ccccc1", "atom": "N", "deprotonation_enthalpy_kcal_per_mol": 338.6}
{"ion_formed": "CC(C)(C)C1C(=O)NC(=O)[C-]1c1ccccc1", "atom": "C", "deprotonation_enthalpy_kcal_per_mol": 342.6}
{"ion_formed": "CC(C)(C)[C-]1C(=O)NC(=O)C1c1ccccc1", "atom": "C", "deprotonation_enthalpy_kcal_per_mol": 353.6}

## COC(=O)C1C(=O)NC1C1CCC1

{"ion_formed": "COC(=O)[C-]1C(=O)NC1C1CCC1", "atom": "C", "deprotonation_enthalpy_kcal_per_mol": 347.9}
{"ion_formed": "COC(=O)C1C(=O)[N-]C1C1CCC1", "atom": "N", "deprotonation_enthalpy_kcal_per_mol": 349.3}

## NC1COCCC1C=NO

{"ion_formed": "NC1COCCC1C=N[O-]", "atom": "O", "deprotonation_enthalpy_kcal_per_mol": 357.4}
{"ion_formed": "[NH-]C1COCCC1C=NO", "atom": "N", "deprotonation_enthalpy_kcal_per_mol": 382.5}